Computed enthalpies of isomers of C12H10ClF3O (gas phase, 298.15 K, ±0.7 kcal/mol):

| isomer | relative enthalpy (kcal/mol) |
| --- | --- |
| O=C1[C@@H](c2ccc(Cl)cc2)CC[C@@H]1C(F)(F)F | 0.0 |
| O=C1[C@H](Cl)CC[C@@H]1c1ccc(C(F)(F)F)cc1 | 1.1 |
| O=C[C@@H](/C=C/c1ccc(C(F)(F)F)cc1)CCl | 19.3 |
| C=CO[C@@H](/C=C/c1ccc(Cl)cc1)C(F)(F)F | 36.1 |